Electron affinities of radicals, computed (gas phase, 298.15 K, ±0.03 eV)

radical,anion,electron affinity (eV)
CNC1(OC2CCC2CN)CC[N]C1,CNC1(OC2CCC2CN)CC[N-]C1,1.119
CNC1(OC2CCC2C[NH])CCNC1,CNC1(OC2CCC2C[NH-])CCNC1,1.500
C[N]C1(OC2CCC2CN)CCNC1,C[N-]C1(OC2CCC2CN)CCNC1,1.595
CNC1(S(C)(=O)=O)SC(OC)CC1C[NH],CNC1(S(C)(=O)=O)SC(OC)CC1C[NH-],1.890
[CH2]S(=O)(=O)C1(NC)SC(OC)CC1CN,[CH2-]S(=O)(=O)C1(NC)SC(OC)CC1CN,2.508